Vibrations (calculated, gas phase, harmonic):

N[C@H]1CCCCN1C(=O)N[C@@H]1CC[C@H](O)C1, C11H21N3O2:

Frequencies (harmonic, cm-1): 20, 38, 58, 69, 102, 135, 158, 184, 214, 257, 267, 317, 320, 333, 366, 385, 406, 415, 446, 459, 506, 541, 602, 630, 676, 708, 770, 784, 796, 820, 825, 860, 868, 882, 894, 916, 919, 931, 971, 975, 1006, 1009, 1030, 1036, 1077, 1082, 1099, 1108, 1120, 1140, 1179, 1188, 1193, 1211, 1225, 1242, 1242, 1274, 1292, 1300, 1306, 1314, 1323, 1333, 1358, 1362, 1368, 1388, 1394, 1397, 1408, 1422, 1426, 1440, 1476, 1480, 1490, 1491, 1503, 1509, 1512, 1544, 1654, 1715, 2968, 3024, 3036, 3043, 3046, 3052, 3065, 3074, 3082, 3089, 3092, 3110, 3120, 3124, 3127, 3136, 3144, 3502, 3592, 3600, 3838
Zero-point energy: 9.011 eV
Entropy at 298.15 K (vibrations below 60 cm^-1 counted as 60): 521.8 J/(mol K)
Rotational constants (GHz): 1.142, 0.274, 0.247

N[C@H]1CCC[C@H](CO)N1, C6H14N2O:

Frequencies (harmonic, cm-1): 93, 130, 176, 242, 266, 303, 356, 369, 429, 491, 502, 536, 563, 646, 780, 840, 869, 875, 886, 932, 960, 994, 1016, 1043, 1081, 1102, 1128, 1145, 1175, 1193, 1223, 1249, 1288, 1299, 1319, 1338, 1367, 1370, 1378, 1393, 1410, 1428, 1458, 1478, 1491, 1498, 1507, 1529, 1646, 2966, 3006, 3024, 3025, 3038, 3055, 3071, 3074, 3083, 3089, 3503, 3512, 3593, 3707
Zero-point energy: 5.737 eV
Entropy at 298.15 K (vibrations below 60 cm^-1 counted as 60): 381.8 J/(mol K)
Rotational constants (GHz): 2.095, 1.442, 0.998

N[C@H]1CCC[C@@H](CO)N1, C6H14N2O:

Frequencies (harmonic, cm-1): 101, 125, 181, 249, 257, 289, 312, 382, 423, 444, 488, 521, 571, 660, 812, 848, 856, 883, 905, 921, 980, 988, 1008, 1057, 1079, 1113, 1147, 1150, 1161, 1188, 1232, 1238, 1279, 1297, 1322, 1350, 1367, 1371, 1376, 1383, 1424, 1426, 1447, 1476, 1489, 1493, 1504, 1521, 1645, 2937, 2939, 2989, 3022, 3027, 3046, 3080, 3083, 3093, 3098, 3492, 3494, 3587, 3765
Zero-point energy: 5.727 eV
Entropy at 298.15 K (vibrations below 60 cm^-1 counted as 60): 383.2 J/(mol K)
Rotational constants (GHz): 2.390, 1.241, 0.941

CNc1coc(Cl)n1, C4H5ClN2O:

Frequencies (harmonic, cm-1): 88, 162, 196, 227, 300, 361, 441, 520, 607, 629, 674, 719, 734, 970, 995, 1100, 1110, 1160, 1173, 1224, 1316, 1334, 1464, 1492, 1505, 1530, 1573, 1676, 3000, 3083, 3146, 3318, 3609
Zero-point energy: 2.569 eV
Entropy at 298.15 K (vibrations below 60 cm^-1 counted as 60): 358.7 J/(mol K)
Rotational constants (GHz): 6.660, 0.899, 0.798